## Proton affinities of CC=CC(=O)CC(N)=O (calculated, isolated molecules, 298.15 K, ±0.02 eV)

ion formed	atom	proton affinity (eV)
CC=CC(=O)CC(N)=[OH+]	O	9.503